# Conformers (computed, isolated molecules, atoms numbered as in the SMILES, hydrogens last, ±0.1 kcal/mol)

## O=C(O)SCc1c(/C=N\[C@@H]2CCOC2)nnc(C(=O)O)c1F

conformer: shape | relative energy (kcal/mol)
- 1: O1-C2-O3-H23 0°; O1-C2-S4-C5 1°; C2-S4-C5-C6 -73°; S4-C5-C6-C7 116°; C6-C7-C8-N9 66°; hydrogen bond O20-H···N16 1.96 Å | 0.00
- 2: O1-C2-O3-H23 -1°; O1-C2-S4-C5 0°; C2-S4-C5-C6 -66°; S4-C5-C6-C7 -61°; C6-C7-C8-N9 122°; hydrogen bond O20-H···N16 1.96 Å | 1.31
- 3: O1-C2-O3-H23 0°; O1-C2-S4-C5 6°; C2-S4-C5-C6 116°; S4-C5-C6-C7 -69°; C6-C7-C8-N9 122° | 3.08
- 4: O1-C2-O3-H23 0°; O1-C2-S4-C5 2°; C2-S4-C5-C6 65°; S4-C5-C6-C7 60°; C6-C7-C8-N9 -118° | 3.88
- 5: O1-C2-O3-H23 0°; O1-C2-S4-C5 0°; C2-S4-C5-C6 -178°; S4-C5-C6-C7 90°; C6-C7-C8-N9 104°; hydrogen bond O20-H···N16 1.96 Å | 4.38

## C#C[C@@H]1C(=O)N[C@H]1[N+](=O)[O-]

- 1: N6-C7-N8-O9 15° | 0.00
- 2: N6-C7-N8-O9 174° | 0.05

## CC(=O)O[C@@H](CCF)P(C)C

- 1: C1-C2-O4-C5 -179°; C2-O4-C5-C6 136°; O4-C5-C6-C7 -64°; C5-C6-C7-F8 -62°; O4-C5-P9-C10 -51° | 0.00
- 2: C1-C2-O4-C5 179°; C2-O4-C5-C6 88°; O4-C5-C6-C7 -173°; C5-C6-C7-F8 61°; O4-C5-P9-C10 56° | 1.28
- 3: C1-C2-O4-C5 178°; C2-O4-C5-C6 102°; O4-C5-C6-C7 -68°; C5-C6-C7-F8 -179°; O4-C5-P9-C10 165° | 1.38
- 4: C1-C2-O4-C5 178°; C2-O4-C5-C6 86°; O4-C5-C6-C7 60°; C5-C6-C7-F8 73°; O4-C5-P9-C10 63° | 1.48
- 5: C1-C2-O4-C5 -174°; C2-O4-C5-C6 74°; O4-C5-C6-C7 44°; C5-C6-C7-F8 -80°; O4-C5-P9-C10 63° | 1.97